Calculated positions (Å), molecules relaxed and distorted. Atoms in the order of the SMILES, hydrogens last

OCC[C@H]1C=C(Oc2ccccc2)C1

1.135 eV higher:
atom	x (Å)	y (Å)	z (Å)
O1	1.614	-1.658	-3.909
C2	0.801	-2.245	-2.901
C3	1.484	-2.302	-1.548
C4	1.766	-0.927	-0.968
C5	0.552	-0.096	-0.562
C6	0.921	-0.116	0.729
O7	0.345	0.446	2.135
C8	-0.723	1.102	1.819
C9	-0.748	2.302	1.122
C10	-1.920	3.049	1.108
C11	-3.047	2.602	1.791
C12	-3.002	1.401	2.490
C13	-1.836	0.642	2.505
C14	2.172	-0.916	0.545
H15	1.765	-0.741	-3.675
H16	-0.151	-1.710	-2.816
H17	0.583	-3.250	-3.256
H18	2.416	-2.864	-1.643
H19	0.833	-2.845	-0.856
H20	2.492	-0.387	-1.581
H21	-0.273	0.333	-1.106
H22	0.139	2.640	0.605
H23	-1.949	3.986	0.571
H24	-3.954	3.190	1.782
H25	-3.874	1.051	3.025
H26	-1.776	-0.293	3.041
H27	3.100	-0.395	0.777
H28	2.172	-1.899	1.013

Relaxed:
atom	x (Å)	y (Å)	z (Å)
O1	1.614	-1.658	-3.909
C2	0.801	-2.245	-2.901
C3	1.484	-2.302	-1.548
C4	1.766	-0.927	-0.968
C5	0.552	-0.096	-0.562
C6	0.921	-0.116	0.729
O7	0.441	0.353	1.901
C8	-0.723	1.102	1.819
C9	-0.748	2.302	1.122
C10	-1.920	3.049	1.108
C11	-3.047	2.602	1.791
C12	-3.002	1.401	2.490
C13	-1.836	0.642	2.505
C14	2.172	-0.916	0.545
H15	1.765	-0.741	-3.675
H16	-0.151	-1.710	-2.816
H17	0.583	-3.250	-3.256
H18	2.416	-2.864	-1.643
H19	0.833	-2.845	-0.856
H20	2.492	-0.387	-1.581
H21	-0.273	0.333	-1.106
H22	0.139	2.640	0.605
H23	-1.949	3.986	0.571
H24	-3.954	3.190	1.782
H25	-3.874	1.051	3.025
H26	-1.776	-0.293	3.041
H27	3.100	-0.395	0.777
H28	2.172	-1.899	1.013

O=C[C@H](O)[C@H](O)C(F)(F)F

1.416 eV higher:
atom	x (Å)	y (Å)	z (Å)
O1	-1.381	-1.262	1.993
C2	-0.501	-1.061	1.269
C3	-0.027	0.382	0.800
O4	-0.663	1.428	1.423
C5	-0.012	0.512	-0.732
O6	-1.340	0.331	-1.175
C7	0.948	-0.418	-1.537
F8	2.199	-0.304	-1.000
F9	1.122	-0.116	-2.816
F10	0.578	-1.680	-1.358
H11	0.172	-1.972	1.181
H12	1.089	0.364	1.246
H13	-1.204	0.974	2.016
H14	0.409	1.648	-1.030
H15	-1.839	0.945	-0.747

Relaxed:
atom	x (Å)	y (Å)	z (Å)
O1	-1.382	-0.989	2.089
C2	-0.435	-0.958	1.340
C3	0.100	0.373	0.846
O4	-0.712	1.408	1.332
C5	0.091	0.513	-0.679
O6	-1.197	0.328	-1.193
C7	1.006	-0.455	-1.405
F8	2.243	-0.380	-0.891
F9	1.086	-0.161	-2.697
F10	0.607	-1.724	-1.303
H11	0.081	-1.873	1.026
H12	1.128	0.475	1.211
H13	-1.328	0.989	1.952
H14	0.478	1.511	-0.906
H15	-1.767	0.944	-0.721